# Geometry and vibrations, calculated (isolated molecules, Å, at the energy minimum)

## CS(=O)(=O)N1CC[C@H](CO)C1, C6H13NO3S

Harmonic vibrations (cm^-1): 52, 63, 119, 144, 165, 180, 209, 262, 331, 334, 338, 378, 448, 462, 497, 526, 571, 757, 783, 796, 830, 855, 934, 962, 972, 975, 1010, 1021, 1047, 1081, 1118, 1143, 1186, 1198, 1219, 1229, 1241, 1268, 1306, 1334, 1352, 1362, 1368, 1384, 1406, 1408, 1444, 1462, 1470, 1495, 1513, 1525, 1536, 2990, 3006, 3040, 3063, 3065, 3076, 3091, 3121, 3123, 3139, 3167, 3170, 3787
Zero-point energy: 532 kJ/mol
Entropy at 298.15 K (vibrations below 60 cm^-1 counted as 60): 441.5 J/(mol K)
Rotational constants (GHz): 1.837, 0.670, 0.644

24
C6H13NO3S
C -1.359 0.626 1.088
S 0.612 -1.117 -1.793
C 0.098 0.883 1.503
C 0.162 -2.755 -1.299
H 0.786 -1.147 1.178
H 1.627 2.391 1.369
C -1.292 0.121 -0.363
H 0.570 2.094 -0.742
H 0.470 -3.414 -2.107
H 0.244 0.717 2.571
H 0.691 -3.014 -0.386
H 0.044 2.997 1.863
H -0.914 -2.811 -1.166
C 0.550 2.305 1.190
C 0.860 -0.164 0.698
H -1.880 -0.790 -0.496
H -1.637 0.858 -1.080
O 2.037 -1.067 -1.839
H -1.965 1.526 1.166
H 1.911 0.072 0.546
O 0.221 2.738 -0.117
H -1.797 -0.137 1.729
O -0.187 -0.781 -2.926
N 0.148 -0.131 -0.585

## CS(=O)(=O)N1CC[C@H](S)C1, C5H11NO2S2

Harmonic vibrations (cm^-1): 54, 66, 140, 181, 204, 210, 225, 287, 327, 338, 345, 372, 468, 524, 569, 628, 722, 764, 808, 881, 892, 937, 961, 977, 979, 1007, 1064, 1091, 1121, 1186, 1197, 1205, 1236, 1250, 1294, 1311, 1335, 1357, 1369, 1391, 1406, 1455, 1468, 1490, 1524, 1532, 2702, 3038, 3054, 3056, 3063, 3101, 3114, 3124, 3134, 3167, 3171
Zero-point energy: 442 kJ/mol
Entropy at 298.15 K (vibrations below 60 cm^-1 counted as 60): 428.3 J/(mol K)
Rotational constants (GHz): 1.825, 0.711, 0.651

21
C5H11NO2S2
H -0.011 3.318 -0.408
H 0.232 -0.693 -2.466
H -1.657 0.396 0.207
H 2.069 -0.382 1.118
H 0.142 0.980 2.593
C 1.362 -0.027 0.369
O 0.988 -2.712 -0.724
H -1.484 -0.585 -1.968
C -0.990 0.063 1.006
H 1.823 -0.158 -0.610
H -0.875 -2.056 -2.772
H -0.848 2.135 1.689
C -0.628 -1.243 -2.095
N 0.100 -0.772 0.480
C -0.233 1.242 1.602
C 0.958 1.417 0.661
H 1.774 1.981 1.103
S 0.491 2.189 -0.922
H -1.569 -0.491 1.738
S -0.228 -1.987 -0.542
O -1.415 -2.615 -0.060

## CS[C@H]1CCN(Br)C1, C5H10BrNS

Harmonic vibrations (cm^-1): 41, 76, 118, 177, 185, 230, 282, 341, 377, 413, 581, 698, 742, 794, 862, 940, 966, 973, 981, 990, 1036, 1077, 1097, 1146, 1190, 1240, 1262, 1276, 1313, 1325, 1348, 1359, 1368, 1477, 1491, 1495, 1509, 1526, 2994, 3002, 3042, 3073, 3077, 3120, 3121, 3129, 3134, 3146
Zero-point energy: 390 kJ/mol
Entropy at 298.15 K (vibrations below 60 cm^-1 counted as 60): 408.6 J/(mol K)
Rotational constants (GHz): 2.847, 0.503, 0.446

18
C5H10BrNS
C 0.451 0.122 -0.438
C 1.522 -0.484 0.504
H -0.568 1.889 -2.497
Br -1.740 -2.680 1.514
H 2.025 0.283 1.092
C -0.863 -0.509 0.034
H -1.772 1.983 -1.187
H 0.650 -0.167 -1.469
C 0.740 -1.444 1.402
H 2.274 -1.013 -0.076
H 1.292 -2.335 1.686
C -0.797 2.323 -1.526
N -0.387 -1.803 0.531
H -1.593 -0.656 -0.758
H -1.305 0.099 0.833
H -0.814 3.406 -1.619
S 0.492 1.920 -0.335
H 0.392 -0.933 2.307

## CS[C@H]1CCN(C#N)C1, C6H10N2S

Harmonic vibrations (cm^-1): 28, 68, 145, 172, 178, 185, 220, 331, 348, 516, 544, 594, 634, 732, 751, 820, 886, 934, 950, 977, 986, 1006, 1063, 1103, 1171, 1186, 1202, 1234, 1277, 1298, 1317, 1335, 1358, 1374, 1397, 1478, 1489, 1493, 1519, 1532, 2275, 3037, 3045, 3052, 3064, 3083, 3113, 3113, 3131, 3132, 3148
Zero-point energy: 413 kJ/mol
Entropy at 298.15 K (vibrations below 60 cm^-1 counted as 60): 406.5 J/(mol K)
Rotational constants (GHz): 2.191, 0.998, 0.821

19
C6H10N2S
H 1.940 0.192 3.164
C -1.518 0.863 -0.351
H -1.102 1.269 -2.462
C -0.735 -0.061 0.586
H -2.429 0.357 -0.671
H -0.758 -1.888 -0.574
H 0.867 -1.431 -0.042
H -1.379 -0.567 1.304
H 0.481 -0.811 3.141
C -0.090 -1.045 -0.387
C 1.229 -0.320 2.521
C 1.210 -0.379 -2.317
H -1.790 1.806 0.118
N 0.082 -0.263 -1.621
C -0.578 1.050 -1.535
N 2.179 -0.498 -2.950
S 0.471 0.944 1.489
H 0.153 1.836 -1.342
H 1.766 -1.056 1.928

## CS[C@H]1CCN(C(C)=O)C1, C7H13NOS

Harmonic vibrations (cm^-1): 28, 66, 96, 125, 160, 178, 185, 218, 225, 329, 343, 407, 528, 595, 620, 640, 736, 751, 816, 884, 934, 949, 977, 980, 992, 1008, 1054, 1058, 1098, 1106, 1204, 1207, 1236, 1249, 1281, 1318, 1332, 1358, 1372, 1379, 1390, 1462, 1477, 1484, 1491, 1494, 1495, 1519, 1530, 1724, 3023, 3034, 3045, 3049, 3058, 3083, 3090, 3118, 3122, 3124, 3133, 3147, 3174
Zero-point energy: 516 kJ/mol
Entropy at 298.15 K (vibrations below 60 cm^-1 counted as 60): 440.0 J/(mol K)
Rotational constants (GHz): 1.915, 0.744, 0.641

23
C7H13NOS
C 1.095 -1.535 2.564
H 0.894 -2.443 3.122
H -2.885 -0.224 -1.308
H 0.632 -1.155 -1.682
C 0.504 -1.690 1.184
H 2.232 0.568 1.070
H 0.617 1.174 1.472
H 1.100 2.511 -0.484
C 0.007 -0.627 -0.955
C 1.211 0.672 0.705
O -0.056 -2.714 0.820
N 0.634 -0.622 0.359
C -2.846 0.837 -1.541
C -0.086 0.854 -1.310
H -0.076 1.016 -2.387
C 1.151 1.432 -0.619
H 2.030 1.200 -1.221
H -2.707 0.980 -2.611
H -0.949 -1.142 -0.908
H -3.785 1.295 -1.242
H 0.658 -0.682 3.082
S -1.547 1.669 -0.615
H 2.171 -1.374 2.508

## CS[C@H]1CCN(C(N)=O)C1, C6H12N2OS

Harmonic vibrations (cm^-1): 23, 61, 94, 155, 161, 188, 216, 225, 331, 344, 410, 431, 547, 554, 626, 663, 740, 754, 779, 830, 889, 935, 956, 976, 987, 1006, 1061, 1093, 1107, 1156, 1203, 1229, 1239, 1257, 1283, 1320, 1332, 1358, 1375, 1393, 1476, 1480, 1491, 1494, 1523, 1535, 1636, 1751, 3009, 3020, 3045, 3061, 3079, 3084, 3121, 3125, 3134, 3146, 3581, 3698
Zero-point energy: 489 kJ/mol
Entropy at 298.15 K (vibrations below 60 cm^-1 counted as 60): 432.6 J/(mol K)
Rotational constants (GHz): 1.934, 0.747, 0.644

22
C6H12N2OS
C -0.340 0.831 0.616
O -0.462 -0.848 2.808
C -1.034 -1.043 -0.762
N -1.045 -2.651 1.534
H -0.811 -3.080 0.655
H -0.151 2.191 -1.080
H 0.499 0.962 1.294
C -0.023 1.136 -0.845
C -1.020 0.243 -1.588
N -0.747 -0.564 0.581
H -2.003 0.713 -1.558
H -0.809 -3.203 2.341
H 3.665 1.623 -0.639
H -1.999 -1.548 -0.803
H 2.344 2.796 -0.541
H -0.749 0.073 -2.628
H -1.156 1.470 0.969
H -0.260 -1.733 -1.110
H 2.538 1.551 0.721
S 1.648 0.633 -1.336
C 2.630 1.766 -0.341
C -0.714 -1.317 1.710